## Reaction thermochemistry, computed (gas phase, 298.15 K, ±0.6 kcal/mol)

reaction: reaction enthalpy (kcal/mol) | Gibbs energy of reaction (kcal/mol)
COC(=O)C1CC(=O)N(C(C)(C)C)C1 + chlorine, ClCl = COC(=O)C1CN(C(C)(C)C)C(=O)C1Cl + hydrogen chloride, Cl: -27.4 | -26.7
COC(=O)C1CC(=O)N(C(C)(C)C)C1 + chlorine, ClCl = CC(C)(C)N1CC(C(=O)OCCl)CC1=O + hydrogen chloride, Cl: -28.2 | -27.3
COC(=O)C1CC(=O)N(C(C)(C)C)C1 + water, O = CC(C)(C)N1CC(C(=O)O)CC1=O + methanol, CO: 5.1 | 3.8
COC(=O)C1CC(=O)N(C(C)(C)C)C1 + methane, C = ethane, CC + COC(=O)C1CC(=O)N(C(C)C)C1: 3.1 | 1.4
CSc1cncc(Br)c1 + chlorine, ClCl = ClCSc1cncc(Br)c1 + hydrogen chloride, Cl: -26.2 | -25.6
CSc1cncc(Br)c1 + chlorine, ClCl = CSc1cnc(Cl)c(Br)c1 + hydrogen chloride, Cl: -28.5 | -27.9
CSc1cncc(Br)c1 + chlorine, ClCl = CSc1cc(Br)cnc1Cl + hydrogen chloride, Cl: -28.6 | -28.3
CSc1cncc(Br)c1 + hydrogen peroxide, OO = CS(=O)c1cncc(Br)c1 + water, O: -49.5 | -48.2
CSc1cncc(Br)c1 + nitric acid, O[N+](=O)[O-] = CSc1cncc(Br)c1[N+](=O)[O-] + water, O: -21.0 | -19.9
CSc1cncc(Br)c1 + nitric acid, O[N+](=O)[O-] = CSc1cc(Br)cnc1[N+](=O)[O-] + water, O: -24.3 | -23.4
CSc1cncc(Br)c1 + hydrogen chloride, Cl = CSc1cncc(Cl)c1 + hydrogen bromide, Br: 1.0 | 0.9
C=C(N)COC=CN + hydrogen, [H][H] = CC(N)COC=CN: -23.7 | -15.4
C=C(N)COC=CN + hydrogen chloride, Cl = CC(N)(Cl)COC=CN: -14.7 | -4.1
C=C(N)COC=CN + water, O = C=C(N)COC(O)CN: -12.5 | -1.3
C=C(N)COC=CN + methane, C = C=CN + CCOC=CN: 7.3 | 4.4
C=C(N)COC=CN + hydrogen bromide, Br = C=C(N)COC(Br)CN: -14.8 | -3.8
C=C(N)COC=CN + hydrogen, [H][H] = C=C(N)COCCN: -22.7 | -14.4
C=C(N)COC=CN + methane, C = C=C(C)N + COC=CN: 6.2 | 3.2
C=C(N)COC=CN + chlorine, ClCl = C=C(N)C(Cl)OC=CN + hydrogen chloride, Cl: -30.4 | -30.0